# Electron affinities of radicals, computed (isolated molecules, 298.15 K, ±0.6 kcal/mol)

radical	anion	electron affinity (kcal/mol)
COP(=O)(OC)OC1CCC[C](C(=O)O)C1	COP(=O)(OC)OC1CCC[C-](C(=O)O)C1	44.0
[NH]c1ccc(CN=C=O)cc1	[NH-]c1ccc(CN=C=O)cc1	45.9
CC(=O)C1CCC[C](S(C)(=O)=O)C1	CC(=O)C1CCC[C-](S(C)(=O)=O)C1	46.6
CC(=O)[C]1CCCC(S(C)(=O)=O)C1	CC(=O)[C-]1CCCC(S(C)(=O)=O)C1	46.7
COCC=CCC[O]	COCC=CCC[O-]	48.0
[CH2]C(=O)C1CCCC(S(C)(=O)=O)C1	[CH2-]C(=O)C1CCCC(S(C)(=O)=O)C1	52.5
[CH2]S(=O)(=O)C1CCCC(C(C)=O)C1	[CH2-]S(=O)(=O)C1CCCC(C(C)=O)C1	55.0
COP(=O)(OC)OC1CCCC(C([O])=O)C1	COP(=O)(OC)OC1CCCC(C(=O)[O-])C1	88.5